Conformers, calculated (gas phase, atoms numbered as in the SMILES, hydrogens last, ±0.1 kcal/mol)

**O=C(CBr)c1cccc(F)c1**

conformer  shape                                relative energy (kcal/mol)
1          O1-C2-C3-Br4 106°; O1-C2-C5-C6 178°  0.00
2          O1-C2-C3-Br4 1°; O1-C2-C5-C6 -179°   1.46

**C[Si](C)(C)[C@@]12CCCCS[C@@H]1CSCC2**

conformer  shape                                                                          relative energy (kcal/mol)
1          C1-Si2-C5-C6 75°; Si2 on C5 axial; C6 on C5 equatorial; S10 on C11 axial       0.00
2          C1-Si2-C5-C6 -67°                                                              3.51
3          C1-Si2-C5-C6 50°; Si2 on C5 equatorial; C6 on C5 axial; S10 on C11 equatorial  4.09
4          C1-Si2-C5-C6 34°                                                               4.81

**C[Si](C)(C)[C@@]12CCCCS[C@H]1CSCC2**

conformer  shape                                                                            relative energy (kcal/mol)
1          C1-Si2-C5-C6 -161°; Si2 on C5 axial; C6 on C5 equatorial; S10 on C11 equatorial  0.00
2          C1-Si2-C5-C6 164°; Si2 on C5 axial; C6 on C5 equatorial; S10 on C11 equatorial   0.47
3          C1-Si2-C5-C6 -35°; Si2 on C5 axial; C6 on C5 equatorial; S10 on C11 equatorial   1.12
4          C1-Si2-C5-C6 -166°                                                               3.96
5          C1-Si2-C5-C6 46°                                                                 4.07

**CC(=O)OCNC(=O)[C@@H](C[N+](=O)[O-])C(C)=O**

conformer  shape                                                                                                                        relative energy (kcal/mol)
1          C1-C2-O4-C5 -179°; C2-O4-C5-N6 -69°; O4-C5-N6-C7 -95°; C5-N6-C7-O8 -1°; N6-C7-C9-C10 94°                                     0.00
2          C1-C2-O4-C5 -179°; C2-O4-C5-N6 -71°; O4-C5-N6-C7 -89°; C5-N6-C7-O8 -6°; N6-C7-C9-C10 173°; hydrogen bond N6-H···O16 2.21 Å   0.18
3          C1-C2-O4-C5 -178°; C2-O4-C5-N6 177°; O4-C5-N6-C7 -82°; C5-N6-C7-O8 -8°; N6-C7-C9-C10 -166°; hydrogen bond N6-H···O16 1.89 Å  1.83
4          C1-C2-O4-C5 177°; C2-O4-C5-N6 -179°; O4-C5-N6-C7 88°; C5-N6-C7-O8 -1°; N6-C7-C9-C10 -157°; hydrogen bond N6-H···O16 1.89 Å   2.07